A relaxed molecule: calculated positions (bohr); atoms in the order of the SMILES, hydrogens last

atom,x (bohr),y (bohr),z (bohr)
C1,-4.099,-0.816,5.498
C2,-1.992,-0.414,4.151
O3,0.324,-0.010,5.207
C4,-1.975,-0.372,1.397
C5,0.089,0.036,-0.014
P6,-0.049,0.046,-3.436
C7,2.561,-2.160,-4.077
C8,1.654,3.018,-4.031
H9,-4.087,-0.847,7.540
H10,-5.869,-1.120,4.535
H11,0.150,-0.051,7.012
H12,-3.785,-0.703,0.500
H13,1.884,0.366,0.924
H14,1.985,-4.072,-3.578
H15,4.260,-1.671,-3.017
H16,2.995,-2.125,-6.091
H17,3.410,3.125,-2.957
H18,2.092,3.154,-6.040
H19,0.457,4.612,-3.524

Bonds of each atom but hydrogen, with their lengths:
C1: C2 2.533, H9 2.042, H10 2.038
C2: C1 2.533, O3 2.577, C4 2.754
O3: C2 2.577, H11 1.814
C4: C2 2.754, C5 2.533, H12 2.047
C5: C4 2.533, P6 3.425, H13 2.052
P6: C5 3.425, C7 3.477, C8 3.477
C7: P6 3.477, H14 2.058, H15 2.061, H16 2.061
C8: P6 3.477, H17 2.061, H18 2.061, H19 2.057

Double bonds: C1=C2, C4=C5

SMILES: C=C(O)/C=C/P(C)C